**Reaction energies (calculated, gas phase, 298.15 K, machine-learned potential, ±2 kJ/mol)**

| reaction | type | reaction enthalpy (kJ/mol) |
| --- | --- | --- |
| OCc1nc(S)cs1 + C (methane) = CO (methanol) + Cc1nc(S)cs1 | exchange of groups with methane | 18 |
| OCc1nc(S)cs1 + O[N+](=O)[O-] (nitric acid) = O=[N+]([O-])c1sc(CO)nc1S + O (water) | nitration of the aromatic ring with nitric acid | -107 |
| OCc1nc(S)cs1 = O=Cc1nc(S)cs1 + [H][H] (hydrogen) | loss of hydrogen from the alcohol | 69 |
| OCc1nc(S)cs1 + ClCl (chlorine) = OC(Cl)c1nc(S)cs1 + Cl (hydrogen chloride) | chlorination of a saturated carbon | -133 |
| OCc1nc(S)cs1 + ClCl (chlorine) = OCc1nc(S)c(Cl)s1 + Cl (hydrogen chloride) | chlorination of the aromatic ring | -104 |
| OCc1nccs1 + ClCl (chlorine) = OC(Cl)c1nccs1 + Cl (hydrogen chloride) | chlorination of a saturated carbon | -134 |
| OCc1nccs1 + ClCl (chlorine) = OCc1ncc(Cl)s1 + Cl (hydrogen chloride) | chlorination of the aromatic ring | -100 |
| OCc1nccs1 + ClCl (chlorine) = OCc1nc(Cl)cs1 + Cl (hydrogen chloride) | chlorination of the aromatic ring | -114 |
| OCc1nccs1 + O[N+](=O)[O-] (nitric acid) = O=[N+]([O-])c1csc(CO)n1 + O (water) | nitration of the aromatic ring with nitric acid | -108 |
| OCc1nccs1 + O[N+](=O)[O-] (nitric acid) = O=[N+]([O-])c1cnc(CO)s1 + O (water) | nitration of the aromatic ring with nitric acid | -97 |
| OCc1nccs1 = O=Cc1nccs1 + [H][H] (hydrogen) | loss of hydrogen from the alcohol | 70 |
| OCc1nccs1 + C (methane) = CO (methanol) + Cc1nccs1 | exchange of groups with methane | 20 |
| Oc1csc(O)n1 + O[N+](=O)[O-] (nitric acid) = O=[N+]([O-])c1sc(O)nc1O + O (water) | nitration of the aromatic ring with nitric acid | -129 |
| Oc1csc(O)n1 + ClCl (chlorine) = Oc1nc(O)c(Cl)s1 + Cl (hydrogen chloride) | chlorination of the aromatic ring | -97 |